Calculated tautomers (isolated molecules, 298.15 K, machine-learned potential, ±0.7 kcal/mol):

tautomer A,tautomer B,ΔH (A to B) (kcal/mol),ΔG (A to B) (kcal/mol),B at equilibrium (%)
C=CCC(=O)C=CCCc1ccccc1,CC=CC(=O)CC=CCc1ccccc1,-3.0,-3.1,>99
C=CCC(=O)C=CCCc1ccccc1,CC=CC(O)=CC=CCc1ccccc1,2.0,1.5,7
C=CCC(=O)C=CCCc1ccccc1,C=CCC(=O)CC=CCc1ccccc1,1.1,1.0,16
C=CCC(=O)C=CCCc1ccccc1,CC=CC(=O)C=CCCc1ccccc1,-1.8,-2.6,99
COCC(CC(C)C)C(=O)O,COCC(CC(C)C)=C(O)O,20.6,21.2,<1
COC(=O)C(CO)Cc1ccc(F)cc1,COC(O)=C(CO)Cc1ccc(F)cc1,25.9,25.7,<1